# Conformers (calculated, gas phase, atoms numbered as in the SMILES, hydrogens last, ±0.004 eV)

## C=C[C@@H](S/C=C/C1CC1)C(=O)O

conformer: shape, energy above the lowest (eV)
- 1: C1-C2-C3-S4 -116°; C2-C3-S4-C5 58°; C3-S4-C5-C6 -134°; C5-C6-C7-C8 -92°; C2-C3-C10-O11 -47°, 0.000
- 2: C1-C2-C3-S4 -117°; C2-C3-S4-C5 56°; C3-S4-C5-C6 -144°; C5-C6-C7-C8 12°; C2-C3-C10-O11 -49°, 0.007
- 3: C1-C2-C3-S4 114°; C2-C3-S4-C5 177°; C3-S4-C5-C6 -138°; C5-C6-C7-C8 -99°; C2-C3-C10-O11 141°, 0.016
- 4: C1-C2-C3-S4 117°; C2-C3-S4-C5 -174°; C3-S4-C5-C6 176°; C5-C6-C7-C8 146°; C2-C3-C10-O11 143°, 0.022
- 5: C1-C2-C3-S4 117°; C2-C3-S4-C5 -172°; C3-S4-C5-C6 141°; C5-C6-C7-C8 25°; C2-C3-C10-O11 148°, 0.033

## C=C[C@@H](S/C=C/C1CC1)C(C)(C)C

- 1: C1-C2-C3-S4 111°; C2-C3-S4-C5 -67°; C3-S4-C5-C6 -136°; C5-C6-C7-C8 145°; C2-C3-C10-C11 -65°, 0.000
- 2: C1-C2-C3-S4 113°; C2-C3-S4-C5 -68°; C3-S4-C5-C6 -144°; C5-C6-C7-C8 85°; C2-C3-C10-C11 55°, 0.041
- 3: C1-C2-C3-S4 113°; C2-C3-S4-C5 -64°; C3-S4-C5-C6 -140°; C5-C6-C7-C8 -24°; C2-C3-C10-C11 57°, 0.048
- 4: C1-C2-C3-S4 -19°; C2-C3-S4-C5 -67°; C3-S4-C5-C6 -136°; C5-C6-C7-C8 -147°; C2-C3-C10-C11 -69°, 0.076
- 5: C1-C2-C3-S4 124°; C2-C3-S4-C5 -146°; C3-S4-C5-C6 -153°; C5-C6-C7-C8 -100°; C2-C3-C10-C11 -56°, 0.120